Acidities of CC(=O)c1ccncc1N (computed, gas phase, 298.15 K, ±0.5 kcal/mol):

{"ion_formed": "CC(=O)c1ccncc1[NH-]", "atom": "N", "deprotonation_enthalpy_kcal_per_mol": 352.1}
{"ion_formed": "[CH2-]C(=O)c1ccncc1N", "atom": "C", "deprotonation_enthalpy_kcal_per_mol": 354.4}